**Computed enthalpies of isomers (gas phase, 298.15 K)**

C7H10N2O4 (±2 kJ/mol):

isomer: relative enthalpy (kJ/mol)
NC[C@H]1C(=O)NC(=O)[C@@H]1CC(=O)O: 0.0
CC(=O)O[C@H]1C(=O)NC(=O)[C@@H]1CN: 47.0
COC(=O)[C@H]1C(=O)NC(=O)[C@@H]1CN: 57.1
CO[C@H]1C(=O)NC(=O)[C@@H]1NC(C)=O: 87.1
CC(C)[C@H]1C(=O)NC(=O)[C@@H]1[N+](=O)[O-]: 323.3
NC(=O)[C@H]1C[C@H]([N+](=O)[O-])CCC1=O: 334.9

C10H18O (±0.9 kJ/mol):

CC(C)[C@H]1C[C@@H](C)CCC1=O: 0.0
CC(C)[C@H]1C[C@H](C)CCC1=O: 3.2